# Conformers, computed (gas phase, atoms numbered as in the SMILES, hydrogens last, from a machine-learned potential, ±0.4 kJ/mol)

## O=S(=O)(NCCO)c1ccccc1

| conformer | shape | relative energy (kJ/mol) |
| --- | --- | --- |
| 1 | O1-S2-N4-C5 -170°; S2-N4-C5-C6 -78°; N4-C5-C6-O7 82°; C5-C6-O7-H19 -68°; O1-S2-C8-C9 21°; hydrogen bond O7-H···O3 1.90 Å | 0.0 |
| 2 | O1-S2-N4-C5 -178°; S2-N4-C5-C6 -174°; N4-C5-C6-O7 -61°; C5-C6-O7-H19 170°; O1-S2-C8-C9 -153° | 1.5 |
| 3 | O1-S2-N4-C5 45°; S2-N4-C5-C6 57°; N4-C5-C6-O7 48°; C5-C6-O7-H19 -86°; O1-S2-C8-C9 -137°; hydrogen bond O7-H···O3 2.19 Å | 4.1 |
| 4 | O1-S2-N4-C5 -168°; S2-N4-C5-C6 -59°; N4-C5-C6-O7 -52°; C5-C6-O7-H19 73°; O1-S2-C8-C9 35°; hydrogen bond O7-H···O3 2.28 Å | 4.7 |
| 5 | O1-S2-N4-C5 -159°; S2-N4-C5-C6 86°; N4-C5-C6-O7 60°; C5-C6-O7-H19 -163°; O1-S2-C8-C9 -39° | 4.9 |

## O=S(=O)(NCCc1ccccc1)c1ccccc1

| conformer | shape | relative energy (kJ/mol) |
| --- | --- | --- |
| 1 | O1-S2-N4-C5 -51°; S2-N4-C5-C6 -178°; N4-C5-C6-C7 61°; C5-C6-C7-C8 73°; O1-S2-C13-C14 -164° | 0.0 |
| 2 | O1-S2-N4-C5 51°; S2-N4-C5-C6 -175°; N4-C5-C6-C7 -61°; C5-C6-C7-C8 100°; O1-S2-C13-C14 -20° | 0.0 |
| 3 | O1-S2-N4-C5 40°; S2-N4-C5-C6 93°; N4-C5-C6-C7 55°; C5-C6-C7-C8 -107°; O1-S2-C13-C14 -21° | 0.0 |
| 4 | O1-S2-N4-C5 -47°; S2-N4-C5-C6 -97°; N4-C5-C6-C7 -58°; C5-C6-C7-C8 -76°; O1-S2-C13-C14 19° | 0.1 |
| 5 | O1-S2-N4-C5 161°; S2-N4-C5-C6 -81°; N4-C5-C6-C7 -56°; C5-C6-C7-C8 -82°; O1-S2-C13-C14 -136° | 2.9 |